Calculated isomers of C9H15NO2 (isolated molecules, 298.15 K, ±0.01 eV)

| isomer | ΔH relative to the lowest isomer listed (eV) |
| --- | --- |
| CC(=O)N1C[C@@H]2CCCC[C@@H]2O1 | 0.000 |
| CC(=O)N1C[C@@H]2CCCC[C@H]2O1 | 0.077 |